Relaxed molecules: calculated positions (Å); atoms in the order of the SMILES, hydrogens last

## COc1ccc(C[C@@H](O)[C@@H](O)[N+](=O)[O-])cc1

Bonds of each atom but hydrogen, with their lengths:
C1: O2 1.415, H17 1.091, H18 1.091, H19 1.084
O2: C1 1.415, C3 1.358
C3: O2 1.358, C4 1.397, C16 1.390
C4: C3 1.397, C5 1.382, H20 1.081
C5: C4 1.382, C6 1.399, H21 1.084
C6: C5 1.399, C7 1.507, C15 1.388
C7: C6 1.507, C8 1.525, H22 1.090, H23 1.092
C8: C7 1.525, O9 1.415, C10 1.532, H24 1.091
O9: C8 1.415, H25 0.965
C10: C8 1.532, O11 1.370, N12 1.532, H26 1.085
O11: C10 1.370, H27 0.968
N12: C10 1.532, O13 1.227, O14 1.217
O13: N12 1.227
O14: N12 1.217
C15: C6 1.388, C16 1.396, H28 1.082
C16: C3 1.390, C15 1.396, H29 1.079

C8 [C@@H]: H24, O9, C10 clockwise seen from C7
C10 [C@@H]: H26, O11, N12 clockwise seen from C8

{"atoms": ["C", "O", "C", "C", "C", "C", "C", "C", "O", "C", "O", "N", "O", "O", "C", "C", "H", "H", "H", "H", "H", "H", "H", "H", "H", "H", "H", "H", "H"],
 "positions": [[2.252, 1.246, -4.028], [0.921, 0.811, -3.826], [0.628, 0.274, -2.614], [-0.691, -0.153, -2.442], [-1.085, -0.713, -1.241], [-0.185, -0.863, -0.18], [-0.648, -1.45, 1.128], [-1.591, -0.517, 1.881], [-2.226, -1.143, 2.98], [-0.945, 0.791, 2.349], [-1.789, 1.518, 3.147], [0.316, 0.429, 3.14], [0.151, -0.199, 4.181], [1.395, 0.743, 2.674], [1.122, -0.436, -0.368], [1.539, 0.129, -1.574], [2.956, 0.418, -3.933], [2.522, 2.032, -3.321], [2.288, 1.639, -5.038], [-1.384, -0.04, -3.264], [-2.109, -1.051, -1.128], [-1.201, -2.374, 0.956], [0.21, -1.703, 1.755], [-2.399, -0.212, 1.215], [-1.543, -1.362, 3.626], [-0.579, 1.399, 1.528], [-2.326, 0.878, 3.635], [1.838, -0.533, 0.437], [2.565, 0.447, -1.68]]}

## F[C@@H]1C[C@H]1/C=C\c1ccc(Cl)cc1

Bonds of each atom but hydrogen, with their lengths:
F1: C2 1.368
C2: F1 1.368, C3 1.480, C4 1.497, H14 1.079
C3: C2 1.480, C4 1.521, H15 1.080, H16 1.078
C4: C2 1.497, C3 1.521, C5 1.475, H17 1.082
C5: C4 1.475, C6 1.340, H18 1.085
C6: C5 1.340, C7 1.470, H19 1.083
C7: C6 1.470, C8 1.400, C13 1.398
C8: C7 1.400, C9 1.389, H20 1.081
C9: C8 1.389, C10 1.388, H21 1.080
C10: C9 1.388, Cl11 1.731, C12 1.389
Cl11: C10 1.731
C12: C10 1.389, C13 1.387, H22 1.079
C13: C7 1.398, C12 1.387, H23 1.083

C5=C6 Z: C4 and C7 on the same side

{"atoms": ["F", "C", "C", "C", "C", "C", "C", "C", "C", "C", "Cl", "C", "C", "H", "H", "H", "H", "H", "H", "H", "H", "H", "H"],
 "positions": [[-3.187, -0.975, 1.322], [-2.909, 0.312, 0.949], [-3.376, 0.752, -0.385], [-1.897, 0.496, -0.139], [-0.953, 1.628, -0.092], [0.385, 1.556, -0.105], [1.213, 0.341, -0.1], [0.844, -0.826, 0.579], [1.662, -1.948, 0.57], [2.865, -1.908, -0.121], [3.885, -3.306, -0.138], [3.269, -0.758, -0.786], [2.444, 0.357, -0.763], [-2.923, 0.986, 1.792], [-3.702, 1.776, -0.496], [-3.9, 0.021, -0.98], [-1.524, -0.434, -0.546], [-1.399, 2.617, -0.079], [0.934, 2.489, -0.144], [-0.076, -0.853, 1.145], [1.376, -2.844, 1.101], [4.214, -0.741, -1.307], [2.758, 1.258, -1.275]]}

## O=[N+]([O-])c1ccc(/C=C(\O)Cc2ccco2)cc1

Bonds of each atom but hydrogen, with their lengths:
O1: N2 1.223
N2: O1 1.223, O3 1.223, C4 1.465
O3: N2 1.223
C4: N2 1.465, C5 1.385, C18 1.386
C5: C4 1.385, C6 1.387, H19 1.078
C6: C5 1.387, C7 1.404, H20 1.077
C7: C6 1.404, C8 1.459, C17 1.404
C8: C7 1.459, C9 1.344, H21 1.081
C9: C8 1.344, O10 1.358, C11 1.505
O10: C9 1.358, H22 0.964
C11: C9 1.505, C12 1.488, H23 1.094, H24 1.087
C12: C11 1.488, C13 1.353, O16 1.371
C13: C12 1.353, C14 1.434, H25 1.076
C14: C13 1.434, C15 1.352, H26 1.075
C15: C14 1.352, O16 1.367, H27 1.073
O16: C12 1.371, C15 1.367
C17: C7 1.404, C18 1.385, H28 1.082
C18: C4 1.386, C17 1.385, H29 1.078

C8=C9 Z: C7 and O10 on the same side

{"atoms": ["O", "N", "O", "C", "C", "C", "C", "C", "C", "O", "C", "C", "C", "C", "C", "O", "C", "C", "H", "H", "H", "H", "H", "H", "H", "H", "H", "H", "H"],
 "positions": [[1.107, -5.666, 2.04], [2.015, -4.976, 1.599], [3.161, -5.366, 1.422], [1.71, -3.584, 1.261], [0.429, -3.103, 1.477], [0.139, -1.784, 1.16], [1.126, -0.941, 0.625], [0.908, 0.456, 0.265], [-0.223, 1.179, 0.324], [-1.39, 0.653, 0.778], [-0.27, 2.633, -0.063], [-1.329, 2.932, -1.065], [-1.329, 3.264, -2.377], [-2.703, 3.368, -2.773], [-3.437, 3.084, -1.674], [-2.618, 2.818, -0.612], [2.411, -1.47, 0.424], [2.714, -2.784, 0.738], [-0.322, -3.757, 1.889], [-0.855, -1.405, 1.328], [1.778, 0.985, -0.097], [-2.111, 1.26, 0.575], [-0.454, 3.228, 0.836], [0.693, 2.93, -0.47], [-0.458, 3.416, -2.99], [-3.087, 3.619, -3.745], [-4.491, 3.037, -1.477], [3.184, -0.834, 0.014], [3.701, -3.191, 0.586]]}

## Cc1ccc(CC(=N)OCCC(=O)O)cc1

Bonds of each atom but hydrogen, with their lengths:
C1: C2 1.502, H17 1.088, H18 1.090, H19 1.091
C2: C1 1.502, C3 1.393, C16 1.398
C3: C2 1.393, C4 1.391, H20 1.082
C4: C3 1.391, C5 1.391, H21 1.083
C5: C4 1.391, C6 1.510, C15 1.395
C6: C5 1.510, C7 1.508, H22 1.091, H23 1.088
C7: C6 1.508, N8 1.268, O9 1.347
N8: C7 1.268, H24 1.014
O9: C7 1.347, C10 1.432
C10: O9 1.432, C11 1.522, H25 1.086, H26 1.087
C11: C10 1.522, C12 1.508, H27 1.085, H28 1.088
C12: C11 1.508, O13 1.204, O14 1.344
O13: C12 1.204
O14: C12 1.344, H29 0.969
C15: C5 1.395, C16 1.388, H30 1.081
C16: C2 1.398, C15 1.388, H31 1.082

{"atoms": ["C", "C", "C", "C", "C", "C", "C", "N", "O", "C", "C", "C", "O", "O", "C", "C", "H", "H", "H", "H", "H", "H", "H", "H", "H", "H", "H", "H", "H", "H", "H"],
 "positions": [[-0.508, 3.769, 1.612], [-0.147, 2.314, 1.512], [1.182, 1.899, 1.456], [1.507, 0.548, 1.383], [0.512, -0.424, 1.364], [0.868, -1.882, 1.199], [0.768, -2.302, -0.246], [1.701, -2.618, -1.044], [-0.519, -2.277, -0.642], [-0.779, -2.447, -2.04], [-0.403, -1.197, -2.822], [-0.969, 0.01, -2.118], [-2.141, 0.214, -1.934], [0.001, 0.827, -1.672], [-0.82, -0.015, 1.426], [-1.143, 1.333, 1.495], [0.358, 4.403, 1.431], [-1.282, 4.035, 0.892], [-0.893, 4.005, 2.605], [1.972, 2.639, 1.466], [2.547, 0.251, 1.328], [0.185, -2.501, 1.782], [1.882, -2.067, 1.548], [2.595, -2.584, -0.567], [-1.851, -2.616, -2.09], [-0.236, -3.31, -2.416], [0.675, -1.111, -2.908], [-0.845, -1.26, -3.814], [-0.423, 1.491, -1.108], [-1.608, -0.754, 1.388], [-2.183, 1.63, 1.529]]}